Interaction energies, computed (gas phase, molecules kept rigid in the shapes that they have in contact, zero with the same shapes far apart, from a machine-learned potential, ±0.4 kJ/mol):

OC(O)CCF and c1ccccc1 (benzene), C···C

| distance (Å) | interaction energy (kJ/mol) |
| --- | --- |
| 3.15 | -7.3 |
| 3.35 | -12.6 |
| 3.55 | -13.9 |
| 3.75 | -13.2 |
| 3.95 | -11.8 |
| 4.25 | -9.3 |
| 4.55 | -7.2 |
| 5.05 | -4.6 |
| 5.55 | -3.0 |
| 6.55 | -1.4 |
| 7.55 | -0.7 |
| 9.55 | -0.2 |

COC[N+](=O)[O-] and c1cc[nH]c1 (pyrrole), O···N

| distance (Å) | interaction energy (kJ/mol) |
| --- | --- |
| 2.59 | -17.4 |
| 2.79 | -29.3 |
| 2.99 | -32.0 |
| 3.19 | -30.5 |
| 3.39 | -27.2 |
| 3.69 | -21.8 |
| 3.99 | -17.0 |
| 4.49 | -11.0 |
| 4.99 | -7.2 |
| 5.99 | -3.4 |
| 6.99 | -1.9 |
| 8.99 | -0.6 |

C=C=CCCF and C=O (formaldehyde), F···C

| distance (Å) | interaction energy (kJ/mol) |
| --- | --- |
| 2.42 | -10.9 |
| 2.62 | -18.2 |
| 2.82 | -19.8 |
| 3.02 | -18.9 |
| 3.22 | -16.9 |
| 3.52 | -13.6 |
| 3.82 | -10.7 |
| 4.32 | -7.1 |
| 4.82 | -4.7 |
| 5.82 | -2.3 |
| 6.82 | -1.2 |
| 8.82 | -0.5 |

N#C[C@@H](Cl)C[SiH3] and C=C (ethylene), Si···C

| distance (Å) | interaction energy (kJ/mol) |
| --- | --- |
| 3.67 | -8.8 |
| 3.87 | -13.1 |
| 4.07 | -14.1 |
| 4.27 | -13.5 |
| 4.47 | -12.1 |
| 4.77 | -9.6 |
| 5.07 | -7.4 |
| 5.57 | -4.7 |
| 6.07 | -2.9 |
| 7.07 | -1.2 |
| 8.07 | -0.6 |
| 10.07 | -0.2 |

ClCN1CC1 and CCO (ethanol), Cl···H

| distance (Å) | interaction energy (kJ/mol) |
| --- | --- |
| 2.05 | -9.4 |
| 2.25 | -17.1 |
| 2.45 | -18.8 |
| 2.65 | -17.8 |
| 2.85 | -15.7 |
| 3.15 | -12.2 |
| 3.45 | -9.2 |
| 3.95 | -5.6 |
| 4.45 | -3.5 |
| 5.45 | -1.5 |
| 6.45 | -0.7 |
| 8.45 | -0.2 |

C=CCCC#N and CC (ethane), C···C

| distance (Å) | interaction energy (kJ/mol) |
| --- | --- |
| 3.15 | -3.9 |
| 3.35 | -7.9 |
| 3.55 | -8.9 |
| 3.75 | -8.4 |
| 3.95 | -7.4 |
| 4.25 | -5.6 |
| 4.55 | -4.2 |
| 5.05 | -2.5 |
| 5.55 | -1.5 |
| 6.55 | -0.6 |
| 7.55 | -0.3 |
| 9.55 | -0.1 |